**Computed enthalpies of isomers of C9H14N2O4S2 (isolated molecules, 298.15 K, ±3 kJ/mol)**

isomer	relative enthalpy (kJ/mol)
CSc1nc(S)c(OCC[C@@H](O)NC(C)=O)o1	0
CS(=O)(=O)CNS(=O)(=O)c1cccc(CN)c1	27
NS(=O)(=O)[C@@H]1CCCO[C@H]1OCc1ccns1	27
CS(=O)(=O)c1cccc(S(=O)(=O)NCCN)c1	29
O=S(=O)(CN(O)c1ccco1)[C@@H]1NCCCS1	259